# Bond strengths (computed, isolated molecules, 298.15 K, from a machine-learned potential, ±2 kJ/mol)

## C=CC(C#CC)S(C)=O

bond: radicals formed | bond dissociation enthalpy (kJ/mol)
C-C: [C]#CC(C=C)S(C)=O + [CH3] | 529.8
C-H: [CH]=CC(C#CC)S(C)=O + [H] | 468.5
C-C: C=C[CH]S(C)=O + [C]#CC | 460.5
C-H: C=[C]C(C#CC)S(C)=O + [H] | 459.2
C-H: [CH2]S(=O)C(C#CC)C=C + [H] | 425.4
C-H: [CH2]C#CC(C=C)S(C)=O + [H] | 380.4
C-C: [CH]=C + CC#C[CH]S(C)=O | 378.7
C-H: C=C[C](C#CC)S(C)=O + [H] | 326.5
C-S: C=CC(C#CC)[S]=O + [CH3] | 233.3
C-S: C=C[CH]C#CC + C[S]=O | 138.7

## C=CC(C#N)S(C)=O

C-H: [CH]=CC(C#N)S(C)=O + [H] | 469.9
C-H: C=[C]C(C#N)S(C)=O + [H] | 461.8
C-C: C=C[CH]S(C)=O + [C]#N | 431.8
C-H: [CH2]S(=O)C(C#N)C=C + [H] | 427.2
C-C: [CH]=C + CS(=O)[CH]C#N | 396.6
C-H: C=C[C](C#N)S(C)=O + [H] | 337.2
C-S: C=CC(C#N)[S]=O + [CH3] | 237.4
C-S: C=C[CH]C#N + C[S]=O | 138.6

## C=CC(C(=C)C)S(C)=O

C-H: [CH]=C(C)C(C=C)S(C)=O + [H] | 468.5
C-H: [CH]=CC(C(=C)C)S(C)=O + [H] | 466.4
C-H: C=[C]C(C(=C)C)S(C)=O + [H] | 450.1
C-H: [CH2]S(=O)C(C=C)C(=C)C + [H] | 424.2
C-C: C=[C]C(C=C)S(C)=O + [CH3] | 416.5
C-C: [CH]=C + C=C(C)[CH]S(C)=O | 371.6
C-H: [CH2]C(=C)C(C=C)S(C)=O + [H] | 371.0
C-C: C=C[CH]S(C)=O + C=[C]C | 349.6
C-H: C=C[C](C(=C)C)S(C)=O + [H] | 342.0
C-S: C=CC([S]=O)C(=C)C + [CH3] | 229.9
C-S: C=C[CH]C(=C)C + C[S]=O | 127.8

## C=CC(C=C)S(C)=O

C-H: [CH]=CC(C=C)S(C)=O + [H] | 466.8
C-H: C=[C]C(C=C)S(C)=O + [H] | 453.5
C-H: [CH2]S(=O)C(C=C)C=C + [H] | 423.8
C-C: [CH]=C + C=C[CH]S(C)=O | 359.2
C-H: C=C[C](C=C)S(C)=O + [H] | 327.4
C-S: C=CC(C=C)[S]=O + [CH3] | 230.4
C-S: C=C[CH]C=C + C[S]=O | 124.1

## C=CC(CC#N)S(C)=O

C-C: [CH2]C(C=C)S(C)=O + [C]#N | 496.7
C-H: [CH]=CC(CC#N)S(C)=O + [H] | 466.7
C-H: C=[C]C(CC#N)S(C)=O + [H] | 454.1
C-H: [CH2]S(=O)C(C=C)CC#N + [H] | 425.3
C-C: [CH]=C + CS(=O)[CH]CC#N | 420.0
C-H: C=CC([CH]C#N)S(C)=O + [H] | 384.0
C-H: C=C[C](CC#N)S(C)=O + [H] | 356.2
C-C: C=C[CH]S(C)=O + [CH2]C#N | 284.5
C-S: C=CC(CC#N)[S]=O + [CH3] | 231.2
C-S: C=C[CH]CC#N + C[S]=O | 167.7

## C=CC(CC)S(C)=O

C-H: [CH]=CC(CC)S(C)=O + [H] | 464.6
C-H: C=[C]C(CC)S(C)=O + [H] | 450.6
C-H: [CH2]S(=O)C(C=C)CC + [H] | 425.1
C-H: [CH2]CC(C=C)S(C)=O + [H] | 424.8
C-C: [CH]=C + CC[CH]S(C)=O | 415.8
C-H: C=CC([CH]C)S(C)=O + [H] | 408.3
C-C: [CH2]C(C=C)S(C)=O + [CH3] | 371.9
C-H: C=C[C](CC)S(C)=O + [H] | 354.8
C-C: C=C[CH]S(C)=O + [CH2]C | 314.6
C-S: C=CC(CC)[S]=O + [CH3] | 228.8
C-S: C=C[CH]CC + C[S]=O | 170.2